# Geometry and vibrations (calculated, gas phase, Å, at the energy minimum)

## CC(=O)Cc1cccc(B(O)O)c1, C9H11BO3

Vibrational wavenumbers, cm⁻¹: 29, 34, 47, 78, 129, 136, 149, 229, 289, 335, 379, 408, 433, 470, 487, 512, 536, 546, 587, 631, 686, 714, 722, 798, 828, 885, 902, 919, 945, 999, 1006, 1015, 1026, 1036, 1049, 1110, 1138, 1163, 1193, 1225, 1264, 1292, 1324, 1354, 1392, 1396, 1410, 1466, 1471, 1482, 1487, 1525, 1629, 1654, 1771, 3042, 3058, 3112, 3120, 3141, 3165, 3171, 3189, 3204, 3860, 3888
Zero-point energy: 119.6 kcal/mol
Entropy at 298.15 K (vibrations below 60 cm^-1 counted as 60): 473.6 J/(mol K)
Rotational constants (GHz): 1.250, 0.488, 0.381

24
CC(=O)Cc1cccc(B(O)O)c1
C 0.7564 -2.7938 -1.6313
C 1.6589 -1.6626 -1.2184
O 2.5952 -1.8201 -0.4658
C 1.3086 -0.2864 -1.7558
C 0.1948 0.3035 -0.9224
C -1.0541 0.5843 -1.4689
C -2.0688 1.1127 -0.6751
C -1.8412 1.3591 0.6716
C -0.5971 1.0791 1.2520
B -0.3623 1.3564 2.7750
O -1.3371 2.0074 3.4674
O 0.7611 0.9843 3.4562
C 0.4045 0.5519 0.4343
H -0.2865 -2.5113 -1.4868
H 0.9887 -3.6866 -1.0600
H 0.8950 -2.9931 -2.6948
H 2.2022 0.3326 -1.6952
H 0.9916 -0.3577 -2.7966
H -1.2320 0.3961 -2.5201
H -3.0334 1.3311 -1.1116
H -2.6276 1.7713 1.2884
H -1.0982 2.1198 4.3898
H 1.3961 0.5000 2.9287
H 1.3851 0.3218 0.8391

## COc1ccc(-c2cc(F)[nH]n2)cc1, C10H9FN2O

Vibrational wavenumbers, cm⁻¹: 10, 56, 104, 105, 180, 248, 258, 277, 317, 381, 393, 420, 460, 478, 507, 536, 605, 646, 661, 701, 712, 738, 783, 815, 821, 855, 946, 955, 990, 1029, 1046, 1071, 1087, 1128, 1159, 1183, 1198, 1213, 1227, 1286, 1305, 1333, 1340, 1418, 1463, 1476, 1491, 1507, 1518, 1536, 1576, 1624, 1646, 1668, 3022, 3090, 3158, 3186, 3198, 3213, 3221, 3289, 3691
Zero-point energy: 110.9 kcal/mol
Entropy at 298.15 K (vibrations below 60 cm^-1 counted as 60): 448.6 J/(mol K)
Rotational constants (GHz): 2.790, 0.280, 0.255

23
COc1ccc(-c2cc(F)[nH]n2)cc1
C -3.5641 0.4540 -2.4426
O -2.2251 0.1361 -2.7660
C -1.3419 0.0726 -1.7353
C -1.6692 0.2921 -0.4020
C -0.6747 0.1981 0.5707
C 0.6389 -0.1094 0.2388
C 1.6782 -0.2022 1.2689
C 1.5332 -0.0159 2.6700
C 2.7983 -0.2107 3.1414
F 3.2828 -0.1655 4.3694
N 3.6105 -0.4876 2.1096
N 2.9361 -0.4871 0.9373
C 0.9507 -0.3259 -1.1101
C -0.0238 -0.2367 -2.0834
H -4.1062 0.4564 -3.3820
H -3.9974 -0.2928 -1.7750
H -3.6351 1.4395 -1.9788
H -2.6778 0.5327 -0.1048
H -0.9447 0.3707 1.6036
H 0.6581 0.2215 3.2440
H 4.5947 -0.6755 2.1326
H 1.9692 -0.5634 -1.3808
H 0.2092 -0.4009 -3.1256